Computed proton affinities (isolated molecules, 298.15 K, machine-learned potential, ±2 kJ/mol):

**CCOc1ncc[nH]1**

| ion formed | atom | proton affinity (kJ/mol) |
| --- | --- | --- |
| CCOc1[nH]cc[nH+]1 | N | 956 |
| CC[OH+]c1ncc[nH]1 | O | 758 |

**CCCN=CCC1CC1**

| ion formed | atom | proton affinity (kJ/mol) |
| --- | --- | --- |
| CCC[NH+]=CCC1CC1 | N | 970 |

**C#CC1CCCC(C(C)=O)N1**

| ion formed | atom | proton affinity (kJ/mol) |
| --- | --- | --- |
| C#CC1CCCC(C(C)=O)[NH2+]1 | N | 948 |

**COC1CCCC(O)C1**

| ion formed | atom | proton affinity (kJ/mol) |
| --- | --- | --- |
| C[OH+]C1CCCC(O)C1 | O | 898 |
| COC1CCCC([OH2+])C1 | O | 817 |

**C#Cc1ccccc1OC**

| ion formed | atom | proton affinity (kJ/mol) |
| --- | --- | --- |
| C#Cc1ccccc1[OH+]C | O | 804 |

**CC(=O)Nc1ccccc1-c1ccccc1**

| ion formed | atom | proton affinity (kJ/mol) |
| --- | --- | --- |
| CC(=[OH+])Nc1ccccc1-c1ccccc1 | O | 914 |

**C=CC(CO)CCCO**

| ion formed | atom | proton affinity (kJ/mol) |
| --- | --- | --- |
| C=CC(CO)CCC[OH2+] | O | 896 |
| C=CC(C[OH2+])CCCO | O | 889 |

**CS(=O)(=O)C1=CC(c2ccc(Cl)cc2)C1**

| ion formed | atom | proton affinity (kJ/mol) |
| --- | --- | --- |
| CS(=O)(=[OH+])C1=CC(c2ccc(Cl)cc2)C1 | O | 819 |